Geometry and vibrations (computed, isolated molecules, Å, at the energy minimum)

CO[C@H]1C[C@](Br)(C#N)[C@@H]([C@H](O)c2ncon2)[C@@]1(CO)C(F)(F)F, C12H13BrF3N3O4

36
CO[C@H]1C[C@](Br)(C#N)[C@@H]([C@H](O)c2ncon2)[C@@]1(CO)C(F)(F)F C12H13BrF3N3O4
C -1.3632 0.8222 -3.8194
C 1.1949 -0.0739 1.7257
C -0.6026 -1.3223 4.4673
H -2.5902 -0.4086 -0.6353
C -1.0308 1.6340 0.3392
H 0.9831 1.9885 -1.9227
H -2.2253 1.3431 -4.2232
H 0.7704 -1.2762 0.0433
C 1.0392 0.9041 -1.9526
Br 2.9321 1.8475 -0.0073
H 1.5082 0.6006 -2.8852
N -0.3405 -1.8870 2.3864
H -1.4438 -0.2448 -4.0430
C 0.7722 -0.2042 0.2586
C 1.8306 0.3801 -0.7398
F -0.1966 2.6312 0.0235
F -2.2514 1.9950 -0.0444
H -0.9828 -1.4308 5.4680
O -1.3690 1.0432 -2.4213
N 3.5063 -1.4804 -1.4980
H -1.0619 -2.4058 0.5298
C 2.7875 -0.6503 -1.1335
C -1.7765 -0.6969 0.0274
O -1.4293 -2.0241 -0.2769
H -2.1261 -0.6036 1.0553
O 2.4655 -0.6830 1.9000
F -1.0602 1.5736 1.6863
H 1.2242 0.9697 2.0340
C -0.3627 0.3291 -1.7621
H -0.4572 1.2177 -4.2842
C -0.6107 0.2878 -0.2416
H 3.1402 -0.0107 1.7662
H -0.3769 -0.7210 -2.0833
N 0.1637 -0.3982 3.9964
C 0.2992 -0.7929 2.6851
O -0.9597 -2.2532 3.5812

Vibrational wavenumbers, cm⁻¹: 41, 48, 52, 61, 76, 86, 103, 121, 129, 145, 149, 158, 177, 180, 199, 213, 234, 253, 258, 284, 299, 323, 336, 354, 358, 373, 392, 443, 461, 475, 502, 531, 554, 596, 613, 625, 633, 663, 710, 727, 750, 787, 809, 854, 907, 915, 945, 958, 984, 1014, 1018, 1030, 1061, 1077, 1084, 1109, 1116, 1131, 1141, 1152, 1159, 1176, 1187, 1196, 1219, 1238, 1243, 1255, 1268, 1292, 1301, 1311, 1322, 1347, 1362, 1401, 1412, 1423, 1428, 1441, 1456, 1485, 1500, 1507, 1517, 1518, 1536, 1601, 2284, 2994, 3010, 3053, 3066, 3074, 3094, 3104, 3123, 3152, 3154, 3281, 3735, 3801
Zero-point energy: 686.7 kJ/mol
Entropy at 298.15 K (vibrations below 60 cm^-1 counted as 60): 648.7 J/(mol K)
Rotational constants (GHz): 0.268, 0.216, 0.168

CO[C@H]1C[C@H](Br)NC[C@@H]1C#N, C7H11BrN2O

22
CO[C@H]1C[C@H](Br)NC[C@@H]1C#N C7H11BrN2O
H 0.2343 -0.9334 0.8536
H -1.4178 1.3857 -0.2009
H -1.0674 -2.8395 0.9826
N 1.2021 1.8546 -0.5856
C 0.4994 1.8211 0.6862
H -0.2161 0.0306 -1.9968
H 0.2142 2.8360 0.9527
C -1.4589 0.8837 1.8224
N -1.9768 0.8473 2.8553
C -1.3998 -2.5675 -0.0218
C -0.3653 -0.4527 0.0725
C 1.6068 0.6111 -1.0900
O -1.5606 -1.1668 -0.1347
H 1.9506 2.5307 -0.5849
C 0.4444 -0.3509 -1.2143
H 0.8067 -1.3307 -1.5164
H -2.3725 -3.0101 -0.2113
H 2.1491 0.7318 -2.0196
C -0.7498 0.9487 0.5438
H 1.1289 1.4177 1.4872
Br 3.0335 -0.2924 0.0715
H -0.6848 -2.9548 -0.7515

Vibrational wavenumbers, cm⁻¹: 55, 62, 78, 130, 168, 180, 231, 269, 286, 344, 367, 424, 456, 493, 527, 537, 558, 671, 796, 829, 922, 956, 996, 1010, 1058, 1084, 1114, 1136, 1161, 1166, 1187, 1220, 1232, 1260, 1273, 1302, 1327, 1332, 1363, 1404, 1416, 1441, 1480, 1486, 1504, 1512, 1513, 1515, 2297, 3010, 3012, 3018, 3049, 3071, 3075, 3119, 3126, 3151, 3159, 3578
Zero-point energy: 475.5 kJ/mol
Entropy at 298.15 K (vibrations below 60 cm^-1 counted as 60): 448.9 J/(mol K)
Rotational constants (GHz): 1.134, 0.519, 0.440

CO[C@H]1C[C@@H](Br)NC[C@H]1C#N, C7H11BrN2O

22
CO[C@H]1C[C@@H](Br)NC[C@H]1C#N C7H11BrN2O
H -1.8861 -1.9903 -1.9983
H -0.4045 -1.5712 1.1492
C -2.0086 0.5988 1.5978
H -0.4597 2.7086 0.9146
C -0.2155 1.7900 0.3867
H -0.1257 -2.1180 -1.8647
H 1.5210 -1.5138 -0.5019
C -1.0535 -2.0004 -1.3019
O -1.0913 -0.7704 -0.6094
H -0.0099 0.6206 2.1652
Br 1.2291 0.6092 -2.4877
C 1.2593 -0.6722 0.1348
H -1.1726 -2.8393 -0.6099
H 1.5736 2.6132 -0.2168
H -0.7759 1.7585 -0.5520
C 1.7161 0.6257 -0.5054
C -0.2268 -0.7079 0.4956
C -0.5900 0.5790 1.2411
H 2.7957 0.6737 -0.5790
N 1.2243 1.7514 0.1741
N -3.1232 0.6325 1.9026
H 1.8242 -0.7777 1.0651

Vibrational wavenumbers, cm⁻¹: 62, 91, 100, 134, 157, 199, 215, 260, 306, 347, 369, 418, 435, 502, 532, 562, 658, 698, 769, 844, 900, 930, 985, 992, 1050, 1072, 1097, 1126, 1152, 1181, 1188, 1211, 1251, 1265, 1273, 1294, 1318, 1355, 1386, 1392, 1404, 1439, 1469, 1485, 1501, 1510, 1513, 1520, 2298, 2992, 3007, 3035, 3041, 3067, 3076, 3122, 3126, 3150, 3151, 3576
Zero-point energy: 475.9 kJ/mol
Entropy at 298.15 K (vibrations below 60 cm^-1 counted as 60): 441.2 J/(mol K)
Rotational constants (GHz): 1.356, 0.550, 0.473

CO[C@H]1C[C@H](C#CCc2nnon2)[C@@H](NCc2ccccc2)C1, C17H20N4O2

43
CO[C@H]1C[C@H](C#CCc2nnon2)[C@@H](NCc2ccccc2)C1 C17H20N4O2
H 0.6149 2.8333 -0.1897
C -2.3189 -0.6042 0.0151
H 2.4587 -3.6126 0.6285
H -2.7088 3.6190 3.3597
H -0.9756 -2.3830 -4.8899
C 1.7256 -1.6307 0.6044
O 6.0716 -2.2646 0.3353
C -1.2509 -2.3022 -1.5117
H -0.9783 -2.8725 -0.6325
N -1.9840 0.8048 0.1942
N 4.4950 -1.2472 -0.7012
H -2.7687 0.5894 -2.3699
C 0.9319 1.5076 2.1643
H 1.9159 1.6485 1.7158
H 2.2295 -2.9131 -0.9732
H -1.8490 -1.2585 0.7624
H -3.3989 -0.6992 0.1426
H -0.5831 -0.0148 2.1225
C -1.9309 -1.0974 -1.3570
C -1.9157 -0.8163 -3.7578
H -2.1733 -0.2324 -4.6305
C -0.5498 1.0521 0.2357
H 0.5805 3.6683 2.0988
C -2.2579 -0.3560 -2.4927
C -1.2421 -2.0261 -3.9050
C -1.8763 3.7865 2.6823
C -0.9108 -2.7691 -2.7787
N 5.7330 -1.2127 -0.5128
C 1.0393 -0.7350 1.0314
O -1.0924 2.6132 2.6883
H -2.3918 1.1407 1.0595
H -1.2956 4.6446 3.0323
C 3.9962 -2.3194 0.0165
H -0.1332 0.6749 -0.6974
C 2.5550 -2.6973 0.0466
C -0.2589 2.5508 0.3990
C 0.1837 0.3687 1.4466
H -0.3853 -3.7084 -2.8850
N 4.9402 -2.9449 0.6487
H -1.0990 3.1537 0.0602
C 0.0724 2.7245 1.8773
H 1.0545 1.3256 3.2296
H -2.2687 4.0115 1.6874

Vibrational wavenumbers, cm⁻¹: 5, 13, 24, 30, 36, 42, 54, 66, 71, 108, 144, 180, 196, 211, 246, 272, 297, 314, 316, 330, 353, 392, 412, 429, 449, 454, 484, 512, 547, 597, 623, 628, 660, 691, 693, 710, 747, 769, 772, 792, 806, 859, 862, 863, 892, 926, 930, 934, 949, 957, 986, 988, 989, 1006, 1018, 1024, 1048, 1048, 1071, 1078, 1086, 1097, 1105, 1124, 1144, 1171, 1176, 1188, 1194, 1197, 1205, 1217, 1235, 1250, 1256, 1268, 1289, 1308, 1327, 1328, 1333, 1342, 1347, 1351, 1366, 1382, 1388, 1406, 1466, 1472, 1474, 1484, 1488, 1493, 1503, 1505, 1506, 1518, 1533, 1603, 1634, 1654, 2315, 2968, 3004, 3023, 3049, 3051, 3059, 3060, 3064, 3068, 3084, 3108, 3120, 3128, 3138, 3167, 3179, 3186, 3195, 3205, 3505
Zero-point energy: 927.1 kJ/mol
Entropy at 298.15 K (vibrations below 60 cm^-1 counted as 60): 643.3 J/(mol K)
Rotational constants (GHz): 0.267, 0.170, 0.115